Isomers, calculated (isolated molecules, 298.15 K)

C9H8OS (±0.9 kJ/mol):

isomer: ΔH relative to the lowest isomer listed (kJ/mol)
- C=C/C=C(/C=O)c1cccs1: 0
- C=C/C=C(\C=O)c1cccs1: 1

C6H4N2O3 (±2 kJ/mol):

- N#CCC(=O)OC(=O)CC#N: 0
- C#CN1C(=O)CC(=O)NC1=O: 36
- C=C/C=C(/C(=O)C#N)[N+](=O)[O-]: 410

C10H17NOS3 (±1 kJ/mol):

- C[C@H]([C@H]1CSC[C@H]1/C=N/O)[C@@H]1CSCS1: 0
- C[C@H]([C@H]1CSC[C@H]1/C=N\O)[C@H]1CSCS1: 0
- C[C@H]([C@H]1CSC[C@@H]1/C=N/O)[C@H]1CSCS1: 1
- C[C@H]([C@H]1CSC[C@H]1/C=N\O)[C@@H]1CSCS1: 2

C13H11ClO (±1 kJ/mol):

- C#C/C=C/O[C@H](C=C)c1ccc(Cl)cc1: 0
- C#C/C=C\O[C@H](C=C)c1ccc(Cl)cc1: 2